Geometry and vibrations, computed (isolated molecules, Å, at the energy minimum)

N#Cc1nsc(CO)c1Cc1ccccc1C=O, C13H10N2O2S:

28
N#Cc1nsc(CO)c1Cc1ccccc1C=O
C -0.1121 -1.1867 0.0222
C -1.3355 0.2725 -2.5195
O 1.3021 0.8623 1.6759
C -0.5461 -2.2982 -0.6921
H -1.0758 1.8102 2.5089
H -0.0297 -4.0651 -1.7860
C 1.7149 -3.0512 -1.0572
C -1.1418 -0.2022 0.5335
H 2.4146 -3.7574 -1.4790
C -1.1634 1.3319 -1.5661
H 0.9514 2.7523 2.1886
C -0.9473 2.7187 1.9186
O 0.2396 3.3975 2.2632
H -1.7670 3.3932 2.1623
H -1.6060 -2.4318 -0.8593
C 1.8929 0.0455 0.9976
C 0.3481 -3.2220 -1.2258
C -1.1005 1.1390 -0.1539
N -1.0952 2.5738 -2.0188
H -1.0084 -0.0500 1.6020
H 3.2306 -1.8061 -0.1879
S -0.9681 3.5821 -0.7398
N -1.5038 -0.6054 -3.2556
H 2.9950 0.0616 0.9537
C -1.0070 2.3684 0.4587
C 1.2768 -1.0305 0.2094
C 2.1689 -1.9549 -0.3394
H -2.1272 -0.6478 0.3858

Harmonic vibrations (cm^-1): 33, 50, 67, 94, 103, 134, 153, 180, 195, 203, 222, 265, 275, 330, 358, 392, 436, 443, 458, 491, 518, 534, 558, 569, 600, 657, 672, 697, 724, 743, 765, 800, 813, 872, 884, 903, 923, 973, 996, 1011, 1027, 1070, 1086, 1092, 1136, 1183, 1211, 1214, 1226, 1235, 1258, 1314, 1338, 1357, 1384, 1411, 1420, 1436, 1444, 1473, 1486, 1507, 1528, 1570, 1620, 1650, 1742, 2282, 2953, 3050, 3052, 3102, 3121, 3174, 3188, 3201, 3215, 3776
Zero-point energy: 542.1 kJ/mol
Entropy at 298.15 K (vibrations below 60 cm^-1 counted as 60): 527.7 J/(mol K)
Rotational constants (GHz): 0.624, 0.328, 0.244

N#Cc1nscc1S[C@H]1CCS[C@@H](SCc2nnon2)N1, C10H10N6OS4:

31
N#Cc1nscc1S[C@H]1CCS[C@@H](SCc2nnon2)N1
H -2.9701 -1.0991 0.3980
H 1.8389 -2.8936 -1.3230
N 4.3175 -2.9703 1.7430
H -1.9681 0.9959 1.0499
C 2.5292 -2.0615 -1.1805
C -1.2876 3.6459 0.9998
C -0.4892 2.9986 1.9991
N -1.8839 4.7951 1.2629
S 1.5644 -0.5901 -0.7516
C -2.2985 3.9259 -1.0197
H -1.1276 -1.0336 -2.0446
H -2.4403 -2.1883 -1.7839
S -2.7055 5.2710 -0.0691
H 0.9432 -1.8640 1.1980
C -1.7206 -1.5437 -1.2836
C -1.4892 3.0826 -0.2975
H 3.0283 -1.8517 -2.1230
H 0.1128 0.2541 1.6676
C 3.5467 -2.3911 -0.1557
C -2.4145 -0.5530 -0.3657
N 0.1501 2.3892 2.7476
N -0.4440 -0.3538 1.0801
C -1.4300 0.3681 0.3431
O 5.3570 -2.6906 0.8687
S -0.7355 1.6209 -0.9031
H -3.1126 0.0602 -0.9353
N 4.8317 -2.3263 -0.3297
C 0.3537 -1.3562 0.4383
N 3.2363 -2.7930 1.1325
S -0.6500 -2.6423 -0.3306
H -2.6427 3.7945 -2.0322

Harmonic vibrations (cm^-1): 14, 27, 36, 45, 61, 67, 80, 98, 132, 147, 151, 166, 208, 224, 242, 277, 307, 329, 370, 377, 389, 409, 452, 460, 482, 515, 522, 565, 584, 648, 653, 663, 674, 699, 713, 717, 727, 732, 773, 778, 779, 808, 857, 868, 869, 887, 942, 967, 993, 1003, 1045, 1049, 1075, 1090, 1154, 1178, 1179, 1193, 1209, 1238, 1265, 1292, 1309, 1322, 1327, 1358, 1380, 1387, 1392, 1452, 1469, 1470, 1475, 1502, 1525, 1594, 2284, 3048, 3052, 3061, 3100, 3103, 3112, 3120, 3140, 3248, 3533
Zero-point energy: 551.5 kJ/mol
Entropy at 298.15 K (vibrations below 60 cm^-1 counted as 60): 618.1 J/(mol K)
Rotational constants (GHz): 0.456, 0.113, 0.102

N#Cc1nsnc1NN, C3H3N5S:

12
N#Cc1nsnc1NN
N -1.3881 -0.8687 -0.0927
H -1.6879 1.8049 -1.2192
N 2.9444 0.2120 1.5130
N -0.0272 1.0023 -0.5432
C -0.2682 -0.1907 0.0698
C 0.6371 -0.8227 0.9905
S -1.2911 -2.1908 0.8647
N -0.8394 1.4187 -1.6123
H -1.1141 0.6045 -2.1521
N 0.1777 -1.9496 1.5031
H 0.9367 1.2733 -0.6410
C 1.9201 -0.2932 1.3194

Harmonic vibrations (cm^-1): 110, 125, 156, 199, 233, 302, 420, 456, 495, 528, 557, 600, 662, 755, 807, 865, 937, 976, 1166, 1244, 1334, 1358, 1434, 1539, 1581, 1706, 2281, 3470, 3558, 3615
Zero-point energy: 200.2 kJ/mol
Entropy at 298.15 K (vibrations below 60 cm^-1 counted as 60): 375.5 J/(mol K)
Rotational constants (GHz): 1.659, 1.542, 0.804

N#Cc1oc(C[C@H]2CNC[C@H]3NCCCCC[C@H]23)cc1F, C16H22FN3O:

43
N#Cc1oc(C[C@H]2CNC[C@H]3NCCCCC[C@H]23)cc1F
C -3.5521 0.3909 -0.9636
C 0.5097 0.1304 -2.7741
H -0.3484 0.7992 -2.6147
C -2.7452 -1.5253 -0.1079
H 0.3474 1.7002 1.0868
H 0.1423 -2.3433 0.4225
C 0.9696 1.1703 3.0721
H 0.0145 1.5787 3.4145
H -2.5935 -2.3833 0.5214
C -2.0231 -1.1709 -1.2076
H -0.1549 0.2775 -0.1438
H 3.1750 1.4177 0.9867
N 1.7786 0.8383 -2.7029
H 1.5466 2.7720 1.7491
H 0.4094 -0.3049 -3.7695
H 1.8292 1.5224 -3.4453
H 1.7091 -1.8004 0.9649
H -0.8617 -0.4865 1.9432
H 1.9587 -0.7323 3.0337
H -0.2963 -1.9990 2.6005
H 1.7295 1.5292 3.7703
H 2.8710 2.0482 -1.4071
C 1.9344 1.4886 -1.4099
H -0.7238 -2.7791 -1.4351
H 2.7919 -0.2667 -0.5918
N -4.7985 2.5564 -1.5644
C -0.8417 -1.7860 -1.8640
F -4.6446 -0.4536 0.9834
C 1.2626 1.7189 1.6771
C 0.0439 -1.0734 2.1303
C -3.7242 -0.5127 0.0392
C 0.9422 -0.3546 3.1448
H 1.1174 2.1943 -1.1878
C 0.4696 -0.9822 -1.7287
N 2.2920 0.9304 1.0038
C 0.6869 -0.4030 -0.3199
H -1.0591 -1.9270 -2.9252
H 1.2916 -1.6688 -1.9540
C 0.6832 -1.4683 0.7865
O -2.5018 -0.0150 -1.7400
C 1.9817 0.4193 -0.3224
H 0.6142 -0.6260 4.1502
C -4.2330 1.5794 -1.3014

Harmonic vibrations (cm^-1): 14, 38, 48, 71, 94, 118, 136, 156, 169, 190, 207, 234, 248, 274, 295, 334, 342, 354, 373, 390, 401, 414, 437, 465, 479, 513, 514, 529, 561, 605, 625, 639, 655, 674, 729, 757, 772, 792, 812, 822, 834, 874, 881, 914, 930, 950, 969, 979, 994, 1014, 1028, 1054, 1066, 1077, 1095, 1117, 1133, 1138, 1144, 1164, 1171, 1182, 1191, 1200, 1211, 1221, 1243, 1260, 1273, 1282, 1297, 1299, 1302, 1322, 1326, 1335, 1351, 1356, 1370, 1375, 1384, 1388, 1393, 1401, 1412, 1414, 1433, 1475, 1476, 1481, 1484, 1488, 1492, 1494, 1498, 1502, 1512, 1518, 1596, 1679, 2280, 2935, 2968, 2997, 3008, 3016, 3017, 3028, 3030, 3032, 3038, 3047, 3057, 3059, 3068, 3070, 3075, 3089, 3096, 3113, 3277, 3535, 3561
Zero-point energy: 969.7 kJ/mol
Entropy at 298.15 K (vibrations below 60 cm^-1 counted as 60): 578.7 J/(mol K)
Rotational constants (GHz): 0.395, 0.234, 0.196

N#Cc1oc(CCO)cc1Oc1ccccc1C(=O)O[C@H](N)O, C15H14N2O6:

37
N#Cc1oc(CCO)cc1Oc1ccccc1C(=O)O[C@H](N)O
O -1.4791 0.6532 -0.2219
C -1.7754 -0.0087 -1.3487
H 2.5597 0.6850 3.8451
C 1.9111 -0.1035 2.0052
O -1.8201 0.9547 1.9997
O -0.0375 0.3693 4.2371
C 1.1395 -0.0136 -4.4912
C 0.9318 -0.6542 4.2329
H 1.8586 -0.0348 -5.2971
C 2.1876 -0.2597 3.4521
H -4.0241 0.9294 -0.2792
H -0.3649 -1.1042 -5.5699
C 1.4690 0.6017 -3.2922
H 0.5261 -1.5865 3.8312
H 2.4339 1.0624 -3.1385
H -1.9906 -1.0359 -3.6977
H 2.9568 -1.0209 3.5915
C 1.4282 -1.9287 -0.9624
C 0.5577 0.6175 -2.2474
O 0.9623 1.2569 -1.0867
C 1.3264 0.4624 -0.0615
O -2.8223 -0.5938 -1.5066
H -1.8255 1.9175 1.9475
C -1.0175 -0.5777 -3.6022
H 1.5319 1.9974 1.5528
C 1.5134 -0.8934 -0.0075
C -0.7099 0.0405 -2.3874
C 1.5918 0.9713 1.2384
N 1.3582 -2.7834 -1.7445
N -3.5803 1.2821 0.5597
C -0.1062 -0.6118 -4.6445
H -4.2391 1.1934 1.3226
H -0.5084 0.3732 3.3964
H -2.5920 -0.5763 0.9783
O 1.8682 -1.2454 1.2738
H 1.2049 -0.8280 5.2723
C -2.4242 0.4926 0.8504

Harmonic vibrations (cm^-1): 14, 30, 45, 60, 70, 80, 98, 117, 121, 130, 146, 156, 172, 213, 233, 252, 279, 300, 320, 339, 388, 390, 423, 437, 455, 462, 490, 506, 513, 534, 546, 560, 572, 609, 632, 663, 664, 681, 702, 722, 757, 803, 807, 811, 851, 878, 884, 901, 904, 941, 969, 986, 1011, 1011, 1041, 1051, 1060, 1098, 1114, 1145, 1147, 1167, 1176, 1182, 1192, 1236, 1244, 1250, 1260, 1279, 1323, 1329, 1336, 1355, 1364, 1409, 1424, 1428, 1457, 1467, 1469, 1490, 1514, 1521, 1598, 1623, 1652, 1654, 1664, 1756, 2265, 3029, 3057, 3089, 3103, 3121, 3195, 3207, 3214, 3222, 3275, 3509, 3596, 3765, 3781
Zero-point energy: 738.9 kJ/mol
Entropy at 298.15 K (vibrations below 60 cm^-1 counted as 60): 627.2 J/(mol K)
Rotational constants (GHz): 0.400, 0.220, 0.166